Tautomeric equilibria, calculated (gas phase, 298.15 K, ±1.2 to 4 kJ/mol)

| tautomer A | tautomer B | ΔH (A to B) (kJ/mol) | ΔG (A to B) (kJ/mol) |
| --- | --- | --- | --- |
| O=CC1CCCC(SC(C(=O)Nc2cnccn2)n2ccnc2)S1 | O=CC1CCCC(SC(C(O)=Nc2cnccn2)n2ccnc2)S1 | 39 | 41 |
| O=CC1CCCC(SC(C(=O)Nc2cnccn2)n2ccnc2)S1 | O=C(N=c1cncc[nH]1)C(SC1CCCC(=CO)S1)n1ccnc1 | 60 | 62 |
| O=CC1CCCC(SC(C(=O)Nc2cnccn2)n2ccnc2)S1 | O=CC1CCCC(SC(=C(O)N=c2cncc[nH]2)n2ccnc2)S1 | 104 | 105 |
| O=CC1CCCCC1C(=O)Cc1cc(C(F)F)cc2nccnc12 | O=CC1=C(C(=O)Cc2cc(C(F)F)cc3c2NCC=N3)CCCC1 | 86 | 84 |
| O=CC1CCCCC1C(=O)Cc1cc(C(F)F)cc2nccnc12 | O=C(Cc1cc(C(F)F)cc2c1NC=CN2)C1=CCCCC1=CO | 115 | 116 |
| O=CC1CCCCC1C(=O)Cc1cc(C(F)F)cc2nccnc12 | O=C(Cc1cc(C(F)F)cc2nccnc12)C1CCCCC1=CO | 40 | 44 |
| O=CC1CCCCC1C(=O)Cc1cc(C(F)F)cc2nccnc12 | OC=C1CCCCC1=C(O)C=c1cc(C(F)F)cc2c1=NC=CN2 | 171 | 172 |
| O=CC1CCCCCC(OC(F)(F)F)C1 | OC=C1CCCCCC(OC(F)(F)F)C1 | 18 | 18 |
| O=CC1CCCCOC1 | OC=C1CCCCOC1 | 24 | 24 |
| O=CC1CCCCS1 | OC=C1CCCCS1 | 17 | 18 |
| O=CC1CCCS1 | OC=C1CCCS1 | 26 | 26 |
| O=CC1CCCSCC1 | OC=C1CCCSCC1 | 24 | 25 |
| O=CC1CCNCNC1 | OC=C1CCNCNC1 | 25 | 25 |
| O=CC1CCS1 | OC=C1CCS1 | 33 | 32 |
| O=CC1CNC(F)O1 | OC=C1CNC(F)O1 | 26 | 27 |